Calculated positions (bohr), relaxed molecules. Atoms in no particular order

atom x y z
H1 -0.915 -5.802 2.246
H2 3.419 -6.802 2.367
C3 -2.787 -0.957 2.352
H4 -5.469 2.063 2.797
H5 -4.394 8.124 -2.819
H6 1.725 -1.180 -2.169
C7 5.003 -3.064 1.416
H8 -3.543 -2.050 3.907
C9 0.414 -4.331 1.727
C10 2.873 -4.901 1.854
H11 -0.152 2.883 -3.252
H12 6.479 -3.351 2.825
C13 -3.216 6.448 -2.761
N14 7.020 -3.593 -3.078
C15 -3.875 1.336 1.749
C16 6.153 -3.360 -1.085
H17 -3.387 5.425 -4.542
C18 -0.893 1.847 -1.661
C19 0.194 -0.465 -1.015
C20 -0.702 -1.889 1.007
H21 4.335 -1.124 1.583
C22 -2.924 2.760 -0.262
O23 -4.118 4.984 -0.716
H24 -1.249 7.000 -2.474

SMILES: COc1ccc(/C=C\CC#N)cc1


atom x y z
C1 1.492 0.881 -0.842
H2 -1.110 -0.244 4.753
C3 -0.432 -0.731 2.883
H4 2.300 2.582 -1.661
H5 -3.449 2.679 -1.972
H6 -0.310 -3.765 -5.816
C7 -0.736 1.382 0.953
O8 -5.079 0.267 0.470
O9 2.246 -1.148 3.053
C10 3.437 -0.299 0.962
C11 -3.289 1.448 -0.297
C12 0.842 -0.923 -2.825
H13 -1.351 -2.457 2.244
O14 5.661 -0.458 0.645
C15 0.211 -2.434 -4.407
H16 -0.433 3.217 1.857

SMILES: C#C[C@@H]1C(=O)OC[C@@H]1C=O